# Enthalpies of isomers of C10H16O3 (calculated, isolated molecules, 298.15 K, ±0.2 kcal/mol)

isomer	enthalpy above the lowest of these (kcal/mol)
C=C(CO/C=C/C(C)C)OC(C)=O	0.0
C=C(CO/C=C\C(C)C)OC(C)=O	0.7